Computed conformers (isolated molecules, atoms numbered as in the SMILES, hydrogens last, from a machine-learned potential, ±0.1 kcal/mol)

CO/C=C\[C@H]1C[C@@H]1Oc1ccccc1:

| conformer | shape | ΔE (kcal/mol) |
| --- | --- | --- |
| 1 | C1-O2-C3-C4 -172°; C3-C4-C5-C6 159°; C6-C7-O8-C9 -150°; C7-O8-C9-C10 5° | 0.00 |
| 2 | C1-O2-C3-C4 168°; C3-C4-C5-C6 -38°; C6-C7-O8-C9 -151°; C7-O8-C9-C10 1° | 0.85 |
| 3 | C1-O2-C3-C4 -174°; C3-C4-C5-C6 -94°; C6-C7-O8-C9 -153°; C7-O8-C9-C10 -179° | 0.85 |
| 4 | C1-O2-C3-C4 176°; C3-C4-C5-C6 -40°; C6-C7-O8-C9 -152°; C7-O8-C9-C10 -177° | 0.86 |

COC/C(=N\O)c1ccc(Cl)cc1:

| conformer | shape | ΔE (kcal/mol) |
| --- | --- | --- |
| 1 | C1-O2-C3-C4 70°; O2-C3-C4-N5 -106°; C4-N5-O6-H19 -180°; C3-C4-C7-C8 -17° | 0.00 |
| 2 | C1-O2-C3-C4 68°; O2-C3-C4-N5 -141°; C4-N5-O6-H19 180°; C3-C4-C7-C8 -156° | 0.28 |
| 3 | C1-O2-C3-C4 177°; O2-C3-C4-N5 -102°; C4-N5-O6-H19 179°; C3-C4-C7-C8 -20° | 1.13 |
| 4 | C1-O2-C3-C4 179°; O2-C3-C4-N5 -133°; C4-N5-O6-H19 179°; C3-C4-C7-C8 -161° | 1.27 |

C[Si](C)(C)c1ccccc1C(=O)Nc1ccccc1:

| conformer | shape | ΔE (kcal/mol) |
| --- | --- | --- |
| 1 | C1-Si2-C5-C6 -131°; C9-C10-C11-O12 -136°; C10-C11-N13-C14 180°; C11-N13-C14-C15 -168° | 0.00 |
| 2 | C1-Si2-C5-C6 -132°; C9-C10-C11-O12 -135°; C10-C11-N13-C14 179°; C11-N13-C14-C15 16° | 0.03 |
| 3 | C1-Si2-C5-C6 136°; C9-C10-C11-O12 -52°; C10-C11-N13-C14 176°; C11-N13-C14-C15 172° | 1.08 |

C=CC(=C=O)CCCl:

| conformer | shape | ΔE (kcal/mol) |
| --- | --- | --- |
| 1 | C1-C2-C3-C4 178°; C2-C3-C6-C7 -76°; C3-C6-C7-Cl8 174° | 0.00 |
| 2 | C1-C2-C3-C4 -180°; C2-C3-C6-C7 -76°; C3-C6-C7-Cl8 -68° | 0.02 |
| 3 | C1-C2-C3-C4 180°; C2-C3-C6-C7 -178°; C3-C6-C7-Cl8 -67° | 0.97 |
| 4 | C1-C2-C3-C4 180°; C2-C3-C6-C7 -180°; C3-C6-C7-Cl8 180° | 1.08 |
| 5 | C1-C2-C3-C4 -23°; C2-C3-C6-C7 -72°; C3-C6-C7-Cl8 -67° | 2.25 |